Heats of reaction (computed, isolated molecules, 298.15 K, ±0.6 kcal/mol)

reaction	type	reaction enthalpy (kcal/mol)	Gibbs energy of reaction (kcal/mol)
C=CC(C=O)P(C)C + chlorine, ClCl -> C=CC(C=O)P(C)CCl + hydrogen chloride, Cl	chlorination of a saturated carbon	-26.8	-26.2
C=CC(C=O)P(C)C + 1,3-butadiene, C=CC=C -> CP(C)C(C=O)C1CC=CCC1	Diels-Alder reaction with 1,3-butadiene	-38.6	-23.4
C=CC(C=O)P(C)C + methane, C -> C=CCP(C)C + acetaldehyde, CC=O	exchange of groups with methane	3.4	0.8
C=CC(C=O)P(C)C + methylamine, CN -> C=CC(C=NC)P(C)C + water, O	imine formation with methylamine	-4.6	-3.7